Geometry, computed (isolated molecules, Å, at the energy minimum)

34
C14H20
C -0.6011 -1.7230 0.7983
H 1.3460 -2.3950 0.9230
C 0.6954 -1.5362 1.0675
H -3.9084 -0.8561 0.5905
H 1.0089 -0.3313 -3.7971
H 3.1795 0.8385 1.0799
C 1.7634 -0.1868 -1.7947
H 2.0028 2.6706 -0.0064
H 0.5341 2.0904 -3.9863
H 1.9623 -1.2475 -1.7148
H -2.4792 1.0535 -0.0556
C -1.7637 -0.7510 0.8941
C 0.9557 1.6892 -3.0756
H -1.0654 0.3686 2.6387
C 1.2408 2.5310 -2.0060
H -2.9793 -1.8973 -0.4928
H -2.8074 0.4285 2.3744
H -0.7238 1.0199 0.1368
C 2.0464 0.6460 -0.7127
C 2.5555 0.0911 0.5879
H -1.4810 0.0414 -1.1091
C -3.0393 -1.5117 0.5258
C 1.7829 2.0105 -0.8366
H 1.8354 -0.5029 2.5237
H -3.1972 -2.3546 1.2003
H -0.8729 -2.7195 0.4619
H -2.0586 -1.0340 3.0263
C 1.2225 0.3288 -2.9679
C -1.5969 0.4109 -0.0899
C 1.4099 -0.3053 1.5358
C -1.9268 -0.2144 2.3193
H 3.1839 -0.7823 0.4018
H 1.0436 3.5912 -2.0832
H 0.7317 0.5385 1.6426
SMILES: CC(C)(C)/C=C\CCc1ccccc1

31
C12H17NO
C 0.1355 2.1879 2.3406
H -4.1040 1.8826 -1.5315
H -0.6456 3.9691 1.4200
H 3.2084 -3.1975 -1.3751
C 0.3033 0.2296 0.9161
H 2.0829 -4.4257 -1.9852
H 1.9586 -2.7573 -2.5525
O -2.1843 2.4548 -1.7736
H -0.4200 0.5296 -1.0932
H 1.4649 -4.9727 0.2001
H 0.2664 2.6490 3.3099
H -1.4318 4.1025 -0.7800
H 0.7544 -1.7498 1.6839
C 2.1738 -3.3825 -1.6885
C -0.3725 2.9312 1.2790
C -3.3193 2.3465 -0.9412
H 0.9631 -1.1642 -1.3201
H 0.4396 -3.8735 1.1293
H 2.2014 -3.6685 1.1542
C -0.5488 2.3321 0.0358
H 0.8621 0.2796 2.9890
C -1.1131 3.1119 -1.1262
C -0.2211 0.9896 -0.1336
C 0.9573 -1.7588 -0.4141
C 0.4667 0.8535 2.1609
H -3.6541 3.3345 -0.6089
C 1.3431 -3.9424 0.5267
H -3.1155 1.7309 -0.0618
N 1.2211 -3.0946 -0.6348
C 0.6804 -1.1769 0.7692
H -0.3530 3.2492 -1.8946
SMILES: COCc1cccc(/C=C/N(C)C)c1

30
C9H19PSi
H -2.9539 -0.4018 0.3309
Si 1.4973 2.7420 -1.8111
H 2.0355 0.9719 -0.2188
H -3.7721 -1.4804 -0.8155
H 2.1243 1.9018 2.0237
H 2.5035 3.6909 -1.2967
C -2.8872 -0.8647 -0.6558
H 1.6309 -1.9699 -0.6728
P -1.3953 -1.9300 -0.8092
H -0.8118 -3.6345 0.8243
C 1.1336 -1.5282 0.1867
H 0.5658 -0.0359 -2.0038
H -0.7985 0.8560 -1.3577
H 2.0176 2.0874 -3.0305
C -1.6748 -2.9915 0.6622
H -2.8856 -0.0868 -1.4172
C 1.0919 1.4457 -0.5085
H 2.5683 -2.2553 1.5514
C 0.1467 0.3789 -1.0828
H 0.6494 2.8051 2.6808
C -0.1225 -0.7700 -0.1009
H -0.5151 -0.3614 0.8366
C 1.1243 2.2839 1.8621
H 0.2676 3.4849 -2.1622
H 1.1893 -1.2550 2.2741
C 0.5046 2.1186 0.6927
H -1.8472 -2.3985 1.5627
H -0.5024 2.5109 0.5713
C 1.6595 -1.6898 1.4013
H -2.5436 -3.6243 0.4826
SMILES: C=C[C@H]([SiH3])C[C@H](C=C)P(C)C